A relaxed molecule, calculated positions (bohr). Atoms in no particular order

Positions:
H1 -6.146 3.859 -1.216
C2 -6.118 1.964 -1.967
H3 4.609 -2.024 -0.493
H4 -1.997 2.106 -2.622
H5 -4.825 -2.974 -2.756
C6 3.581 -0.480 3.187
O7 -0.055 -1.457 0.738
H8 -6.532 0.132 -5.723
C9 -3.129 -1.884 -2.362
H10 1.024 -3.611 3.796
H11 3.974 3.777 3.472
C12 -5.567 1.636 -4.738
H13 -7.434 0.671 -1.096
H14 8.054 1.674 2.333
H15 -5.217 3.308 -5.852
H16 7.033 2.006 -0.840
S17 -4.171 -3.686 2.452
H18 6.867 -2.877 1.845
C19 6.506 1.322 1.024
C20 -3.630 0.893 -2.804
H21 2.595 2.608 0.642
C22 0.981 -1.627 3.240
H23 -1.613 -2.538 -3.600
C24 5.542 -1.425 1.242
C25 -2.367 -2.354 0.333
H26 4.360 -0.606 5.093
H27 -0.278 -0.632 4.534
C28 3.959 2.218 2.132

Bonds of each atom but hydrogen, with their lengths:
C2: H1 2.039, C12 2.844, H13 2.040, C20 2.835
C6: C22 2.842, C24 2.919, H26 2.063, C28 2.921
O7: C22 2.713, C25 2.513
C9: H5 2.054, C20 2.856, H23 2.064, C25 2.840
C12: C2 2.844, H8 2.040, H15 2.039, C20 2.836
S17: C25 3.085
C19: H14 2.058, H16 2.054, C24 2.919, C28 2.919
C20: C2 2.835, H4 2.042, C9 2.856, C12 2.836
C22: C6 2.842, O7 2.713, H10 2.061, H27 2.061
C24: H3 2.059, C6 2.919, H18 2.056, C19 2.919
C25: O7 2.513, C9 2.840, S17 3.085
C28: C6 2.921, H11 2.056, C19 2.919, H21 2.057

Double bond: S17=C25

SMILES: S=C(CC1CC1)OCC1CCC1

Atoms in the order of the SMILES: S17, C25, C9, C20, C12, C2, O7, C22, C6, C28, C19, C24